# Computed geometry and vibrations of FC(F)(F)c1c(Cl)cc2scnc2c1Cl, C8H2Cl2F3NS (isolated molecules, Å, at the energy minimum)

17
FC(F)(F)c1c(Cl)cc2scnc2c1Cl C8H2Cl2F3NS
C -0.90 -0.59 0.54
C -0.42 0.33 -1.69
F -3.06 -0.65 1.46
H 3.97 2.03 -0.54
C 2.99 1.58 -0.57
Cl 0.93 -0.37 2.59
N 2.45 1.01 0.46
S 2.07 1.60 -2.04
Cl -2.78 -0.83 -1.46
C 0.34 -0.15 1.00
C -1.92 -1.34 1.39
C 1.20 0.53 0.12
H -0.73 0.50 -2.71
F -2.18 -2.53 0.85
F -1.53 -1.55 2.63
C -1.25 -0.33 -0.82
C 0.81 0.76 -1.21

Vibrational wavenumbers, cm⁻¹: 37, 62, 110, 139, 184, 220, 222, 231, 268, 303, 312, 372, 412, 426, 506, 524, 540, 563, 571, 615, 703, 711, 758, 771, 784, 846, 851, 874, 877, 947, 1130, 1168, 1183, 1209, 1229, 1298, 1316, 1336, 1425, 1442, 1509, 1562, 1623, 3222, 3226
Zero-point energy: 55.2 kcal/mol
Entropy at 298.15 K (vibrations below 60 cm^-1 counted as 60): 466.9 J/(mol K)
Rotational constants (GHz): 0.681, 0.353, 0.242